Bond strengths (computed, isolated molecules, 298.15 K, ±0.5 kcal/mol)

CC(=O)Nc1ccnc(N(C)C)c1:

| bond | radicals formed | bond dissociation enthalpy (kcal/mol) |
| --- | --- | --- |
| C-N | C[N]c1cc(NC(C)=O)ccn1 + [CH3] (methyl radical) | 74.7 |
| C-N | C[C]=O (acetyl radical) + CN(C)c1cc([NH])ccn1 | 87.3 |
| C-C | [CH3] (methyl radical) + CN(C)c1cc(N[C]=O)ccn1 | 88.0 |
| C-H | [CH2]N(C)c1cc(NC(C)=O)ccn1 + [H] (hydrogen atom) | 90.7 |
| C-N | CC(=O)Nc1c[c]ncc1 + C[N]C | 97.0 |
| C-H | [CH2]C(=O)Nc1ccnc(N(C)C)c1 + [H] (hydrogen atom) | 97.9 |
| N-H | CC(=O)[N]c1ccnc(N(C)C)c1 + [H] (hydrogen atom) | 101.0 |
| C-H | CC(=O)Nc1c[c]nc(N(C)C)c1 + [H] (hydrogen atom) | 106.7 |
| C-N | CC([NH])=O + CN(C)c1c[c]ccn1 | 110.8 |
| C-H | CC(=O)Nc1[c]c(N(C)C)ncc1 + [H] (hydrogen atom) | 111.5 |
| C-H | CC(=O)Nc1[c]cnc(N(C)C)c1 + [H] (hydrogen atom) | 114.8 |

CC(=O)Nc1ccnc(N)c1:

| bond | radicals formed | bond dissociation enthalpy (kcal/mol) |
| --- | --- | --- |
| C-N | C[C]=O (acetyl radical) + [NH]c1ccnc(N)c1 | 87.4 |
| C-C | [CH3] (methyl radical) + Nc1cc(N[C]=O)ccn1 | 88.2 |
| N-H | CC(=O)Nc1ccnc([NH])c1 + [H] (hydrogen atom) | 95.7 |
| C-H | [CH2]C(=O)Nc1ccnc(N)c1 + [H] (hydrogen atom) | 98.0 |
| N-H | CC(=O)[N]c1ccnc(N)c1 + [H] (hydrogen atom) | 101.2 |
| C-N | CC(=O)Nc1c[c]ncc1 + [NH2] (amino radical) | 105.9 |
| C-H | CC(=O)Nc1c[c]nc(N)c1 + [H] (hydrogen atom) | 107.6 |
| C-N | CC([NH])=O + Nc1c[c]ccn1 | 110.9 |
| C-H | CC(=O)Nc1[c]c(N)ncc1 + [H] (hydrogen atom) | 113.7 |
| C-H | CC(=O)Nc1[c]cnc(N)c1 + [H] (hydrogen atom) | 114.8 |

CC(=O)Nc1ccnc(S(C)(=O)=O)c1:

| bond | radicals formed | bond dissociation enthalpy (kcal/mol) |
| --- | --- | --- |
| C-S | CC(=O)Nc1ccnc([S](=O)=O)c1 + [CH3] (methyl radical) | 73.4 |
| C-S | CC(=O)Nc1c[c]ncc1 + C[S](=O)=O | 77.7 |
| C-N | C[C]=O (acetyl radical) + CS(=O)(=O)c1cc([NH])ccn1 | 88.3 |
| C-C | [CH3] (methyl radical) + CS(=O)(=O)c1cc(N[C]=O)ccn1 | 89.4 |
| C-H | [CH2]C(=O)Nc1ccnc(S(C)(=O)=O)c1 + [H] (hydrogen atom) | 98.1 |
| N-H | CC(=O)[N]c1ccnc(S(C)(=O)=O)c1 + [H] (hydrogen atom) | 102.9 |
| C-H | [CH2]S(=O)(=O)c1cc(NC(C)=O)ccn1 + [H] (hydrogen atom) | 104.8 |
| C-H | CC(=O)Nc1c[c]nc(S(C)(=O)=O)c1 + [H] (hydrogen atom) | 108.9 |
| C-N | CC([NH])=O + CS(=O)(=O)c1c[c]ccn1 | 111.8 |
| C-H | CC(=O)Nc1[c]cnc(S(C)(=O)=O)c1 + [H] (hydrogen atom) | 114.4 |
| C-H | CC(=O)Nc1[c]c(S(C)(=O)=O)ncc1 + [H] (hydrogen atom) | 116.0 |

CC(=O)Nc1ccnc(S)c1:

| bond | radicals formed | bond dissociation enthalpy (kcal/mol) |
| --- | --- | --- |
| C-S | CC(=O)Nc1c[c]ncc1 + [SH] (sulfanyl radical) | 85.2 |
| S-H | CC(=O)Nc1ccnc([S])c1 + [H] (hydrogen atom) | 86.1 |
| C-N | C[C]=O (acetyl radical) + [NH]c1ccnc(S)c1 | 87.2 |
| C-C | [CH3] (methyl radical) + O=[C]Nc1ccnc(S)c1 | 88.6 |
| C-H | [CH2]C(=O)Nc1ccnc(S)c1 + [H] (hydrogen atom) | 98.0 |
| N-H | CC(=O)[N]c1ccnc(S)c1 + [H] (hydrogen atom) | 101.2 |
| C-H | CC(=O)Nc1c[c]nc(S)c1 + [H] (hydrogen atom) | 108.0 |
| C-N | CC([NH])=O + Sc1c[c]ccn1 | 110.5 |
| C-H | CC(=O)Nc1[c]c(S)ncc1 + [H] (hydrogen atom) | 113.8 |
| C-H | CC(=O)Nc1[c]cnc(S)c1 + [H] (hydrogen atom) | 114.3 |

CC(=O)Nc1ccnc([N+](=O)[O-])c1:

| bond | radicals formed | bond dissociation enthalpy (kcal/mol) |
| --- | --- | --- |
| C-N | CC(=O)Nc1c[c]ncc1 + O=[N+][O-] | 67.0 |
| C-N | C[C]=O (acetyl radical) + [NH]c1ccnc([N+](=O)[O-])c1 | 88.3 |
| C-C | [CH3] (methyl radical) + O=[C]Nc1ccnc([N+](=O)[O-])c1 | 89.6 |
| C-H | [CH2]C(=O)Nc1ccnc([N+](=O)[O-])c1 + [H] (hydrogen atom) | 98.1 |
| N-H | CC(=O)[N]c1ccnc([N+](=O)[O-])c1 + [H] (hydrogen atom) | 103.0 |
| C-H | CC(=O)Nc1c[c]nc([N+](=O)[O-])c1 + [H] (hydrogen atom) | 109.2 |
| C-N | CC([NH])=O + O=[N+]([O-])c1c[c]ccn1 | 111.9 |
| C-H | CC(=O)Nc1[c]cnc([N+](=O)[O-])c1 + [H] (hydrogen atom) | 114.7 |
| C-H | CC(=O)Nc1[c]c([N+](=O)[O-])ncc1 + [H] (hydrogen atom) | 115.3 |

CC(=O)Nc1ccncc1:

| bond | radicals formed | bond dissociation enthalpy (kcal/mol) |
| --- | --- | --- |
| C-N | C[C]=O (acetyl radical) + [NH]c1ccncc1 | 86.5 |
| C-C | [CH3] (methyl radical) + O=[C]Nc1ccncc1 | 88.4 |
| C-H | [CH2]C(=O)Nc1ccncc1 + [H] (hydrogen atom) | 98.0 |
| N-H | CC(=O)[N]c1ccncc1 + [H] (hydrogen atom) | 100.5 |
| C-H | CC(=O)Nc1c[c]ncc1 + [H] (hydrogen atom) | 107.5 |
| C-N | CC([NH])=O + [c]1ccncc1 | 110.1 |
| C-H | CC(=O)Nc1[c]cncc1 + [H] (hydrogen atom) | 113.4 |